Conformers (calculated, gas phase, atoms numbered as in the SMILES, hydrogens last, from a machine-learned potential, ±0.1 kcal/mol)

OCC[C@@H]1C=C[C@@H](CCl)C=C1

{"conformer": "1", "shape": "H12-O1-C2-C3 -62°; O1-C2-C3-C4 71°; C2-C3-C4-C5 60°; C6-C7-C8-Cl9 -65°", "energy_above_the_lowest_kcal_per_mol": 0.00}
{"conformer": "2", "shape": "H12-O1-C2-C3 179°; O1-C2-C3-C4 58°; C2-C3-C4-C5 -173°; C6-C7-C8-Cl9 -171°", "energy_above_the_lowest_kcal_per_mol": 0.61}
{"conformer": "3", "shape": "H12-O1-C2-C3 178°; O1-C2-C3-C4 57°; C2-C3-C4-C5 -175°; C6-C7-C8-Cl9 -65°", "energy_above_the_lowest_kcal_per_mol": 0.65}
{"conformer": "4", "shape": "H12-O1-C2-C3 -179°; O1-C2-C3-C4 -179°; C2-C3-C4-C5 64°; C6-C7-C8-Cl9 -171°", "energy_above_the_lowest_kcal_per_mol": 0.90}
{"conformer": "5", "shape": "H12-O1-C2-C3 66°; O1-C2-C3-C4 57°; C2-C3-C4-C5 -173°; C6-C7-C8-Cl9 -65°", "energy_above_the_lowest_kcal_per_mol": 0.94}

OCC[C@@H]1C=C[C@H](CF)C=C1

{"conformer": "1", "shape": "H12-O1-C2-C3 87°; O1-C2-C3-C4 -70°; C2-C3-C4-C5 68°; C6-C7-C8-F9 -61°", "energy_above_the_lowest_kcal_per_mol": 0.00}
{"conformer": "2", "shape": "H12-O1-C2-C3 -59°; O1-C2-C3-C4 73°; C2-C3-C4-C5 62°; C6-C7-C8-F9 62°", "energy_above_the_lowest_kcal_per_mol": 0.61}
{"conformer": "3", "shape": "H12-O1-C2-C3 178°; O1-C2-C3-C4 58°; C2-C3-C4-C5 -174°; C6-C7-C8-F9 62°", "energy_above_the_lowest_kcal_per_mol": 1.41}
{"conformer": "4", "shape": "H12-O1-C2-C3 -179°; O1-C2-C3-C4 -179°; C2-C3-C4-C5 63°; C6-C7-C8-F9 173°", "energy_above_the_lowest_kcal_per_mol": 1.65}
{"conformer": "5", "shape": "H12-O1-C2-C3 180°; O1-C2-C3-C4 180°; C2-C3-C4-C5 63°; C6-C7-C8-F9 -63°", "energy_above_the_lowest_kcal_per_mol": 1.80}

OCC[C@@H]1C=C[C@H](S)C=C1

{"conformer": "1", "shape": "H11-O1-C2-C3 54°; O1-C2-C3-C4 -73°; C2-C3-C4-C5 65°; C6-C7-S8-H20 -63°", "energy_above_the_lowest_kcal_per_mol": 0.00}
{"conformer": "2", "shape": "H11-O1-C2-C3 46°; O1-C2-C3-C4 60°; C2-C3-C4-C5 49°; C6-C7-S8-H20 -67°", "energy_above_the_lowest_kcal_per_mol": 1.12}
{"conformer": "3", "shape": "H11-O1-C2-C3 -180°; O1-C2-C3-C4 180°; C2-C3-C4-C5 63°; C6-C7-S8-H20 -63°", "energy_above_the_lowest_kcal_per_mol": 1.30}
{"conformer": "4", "shape": "H11-O1-C2-C3 -66°; O1-C2-C3-C4 -58°; C2-C3-C4-C5 -64°; C6-C7-S8-H20 -64°", "energy_above_the_lowest_kcal_per_mol": 1.51}
{"conformer": "5", "shape": "H11-O1-C2-C3 78°; O1-C2-C3-C4 -74°; C2-C3-C4-C5 65°; C6-C7-S8-H20 -180°", "energy_above_the_lowest_kcal_per_mol": 1.73}

OCC[C@@H]1C=C[C@@H](S)C=C1

{"conformer": "1", "shape": "H11-O1-C2-C3 64°; O1-C2-C3-C4 -73°; C2-C3-C4-C5 64°; C6-C7-S8-H20 63°", "energy_above_the_lowest_kcal_per_mol": 0.00}
{"conformer": "2", "shape": "H11-O1-C2-C3 -177°; O1-C2-C3-C4 -58°; C2-C3-C4-C5 -62°; C6-C7-S8-H20 63°", "energy_above_the_lowest_kcal_per_mol": 0.64}
{"conformer": "3", "shape": "H11-O1-C2-C3 180°; O1-C2-C3-C4 -180°; C2-C3-C4-C5 63°; C6-C7-S8-H20 63°", "energy_above_the_lowest_kcal_per_mol": 0.94}
{"conformer": "4", "shape": "H11-O1-C2-C3 -65°; O1-C2-C3-C4 -58°; C2-C3-C4-C5 -64°; C6-C7-S8-H20 63°", "energy_above_the_lowest_kcal_per_mol": 0.98}
{"conformer": "5", "shape": "H11-O1-C2-C3 -62°; O1-C2-C3-C4 -173°; C2-C3-C4-C5 -64°; C6-C7-S8-H20 63°", "energy_above_the_lowest_kcal_per_mol": 1.63}

S[C@@H]1C=C[C@@H](C2CCC2)C=C1

{"conformer": "1", "shape": "H12-S1-C2-C3 64°; C4-C5-C6-C7 -65°", "energy_above_the_lowest_kcal_per_mol": 0.00}
{"conformer": "2", "shape": "H12-S1-C2-C3 64°; C4-C5-C6-C7 54°", "energy_above_the_lowest_kcal_per_mol": 0.82}
{"conformer": "3", "shape": "H12-S1-C2-C3 63°; C4-C5-C6-C7 -168°", "energy_above_the_lowest_kcal_per_mol": 1.25}
{"conformer": "4", "shape": "H12-S1-C2-C3 63°; C4-C5-C6-C7 -50°", "energy_above_the_lowest_kcal_per_mol": 1.33}
{"conformer": "5", "shape": "H12-S1-C2-C3 -164°; C4-C5-C6-C7 -66°", "energy_above_the_lowest_kcal_per_mol": 1.58}

S[C@@H]1C=C[C@@H]([C@H]2CO2)C=C1

{"conformer": "1", "shape": "H11-S1-C2-C3 62°; C4-C5-C6-C7 -144°", "energy_above_the_lowest_kcal_per_mol": 0.00}
{"conformer": "2", "shape": "H11-S1-C2-C3 63°; C4-C5-C6-C7 97°", "energy_above_the_lowest_kcal_per_mol": 0.39}
{"conformer": "3", "shape": "H11-S1-C2-C3 -163°; C4-C5-C6-C7 -143°", "energy_above_the_lowest_kcal_per_mol": 1.57}
{"conformer": "4", "shape": "H11-S1-C2-C3 63°; C4-C5-C6-C7 -16°", "energy_above_the_lowest_kcal_per_mol": 1.88}
{"conformer": "5", "shape": "H11-S1-C2-C3 -74°; C4-C5-C6-C7 97°", "energy_above_the_lowest_kcal_per_mol": 1.97}